Computed reaction enthalpies from bond strengths (gas phase, 298.15 K, bond dissociation enthalpies in kJ/mol, ±2 kJ/mol):

Cn1nnnc1[N+](=O)[O-] + C → CCn1nnnc1[N+](=O)[O-] + [H][H]
Broken: C-H in Cn1nnnc1[N+](=O)[O-] 408, C-H in C 438
Formed: C-C in CCn1nnnc1[N+](=O)[O-] 368, H-H in [H][H] 435
ΔH = 846 - 803 = 43 kJ/mol